Acidities (calculated, gas phase, 298.15 K, ±0.5 kcal/mol):

**CC(=O)ONCCc1ccccc1**

| ion formed | atom | deprotonation enthalpy (kcal/mol) |
| --- | --- | --- |
| [CH2-]C(=O)ONCCc1ccccc1 | C | 363.2 |
| CC(=O)O[N-]CCc1ccccc1 | N | 367.6 |

**CC(=O)ONCCl**

| ion formed | atom | deprotonation enthalpy (kcal/mol) |
| --- | --- | --- |
| [CH2-]C(=O)ONCCl | C | 362.3 |

**CC(=O)ONCN(C)C**

| ion formed | atom | deprotonation enthalpy (kcal/mol) |
| --- | --- | --- |
| [CH2-]C(=O)ONCN(C)C | C | 365.4 |
| CC(=O)O[N-]CN(C)C | N | 365.9 |

**CC(=O)ONCP(C)C**

| ion formed | atom | deprotonation enthalpy (kcal/mol) |
| --- | --- | --- |
| [CH2-]C(=O)ONCP(C)C | C | 362.6 |
| CC(=O)O[N-]CP(C)C | N | 367.4 |